Computed bond lengths and angles (gas phase, atoms numbered as in the SMILES, hydrogens last):

C=C[C@H](Cc1ccccc1)C[C@@H](C=C)C(F)F:

bond	length (Å)
C1=C2	1.333
C2-C3	1.504
C3-C4	1.534
C4-C5	1.503
C5:C6	1.394
C6:C7	1.392
C7:C8	1.390
C8:C9	1.392
C9:C10	1.389
C3-C11	1.541
C11-C12	1.535
C12-C13	1.501
C13=C14	1.332
C12-C15	1.514
C15-F16	1.362
C15-F17	1.364
C10:C5	1.396

angle	value (degrees)
C1-C2-C3	127.0
C2-C3-C4	112.1
C2-C3-C11	108.9
C4-C3-C11	113.0
C3-C4-C5	113.6
C4-C5-C6	121.3
C4-C5-C10	120.1
C6-C5-C10	118.5
C5-C6-C7	120.8
C6-C7-C8	120.1
C7-C8-C9	119.6
C8-C9-C10	120.1
C9-C10-C5	120.9
C3-C11-C12	114.9

C=C[C@H](Cc1ccccc1)C[C@H](C=C)C1CC1:

bond	length (Å)
C1=C2	1.332
C2-C3	1.498
C3-C4	1.540
C4-C5	1.504
C5:C6	1.396
C6:C7	1.389
C7:C8	1.392
C8:C9	1.390
C9:C10	1.392
C3-C11	1.529
C11-C12	1.533
C12-C13	1.500
C13=C14	1.332
C12-C15	1.519
C15-C16	1.499
C16-C17	1.507
C10:C5	1.394
C17-C15	1.503

angle	value (degrees)
C1-C2-C3	124.8
C2-C3-C4	109.7
C2-C3-C11	110.9
C4-C3-C11	111.1
C3-C4-C5	112.9
C4-C5-C6	120.1
C4-C5-C10	121.5
C6-C5-C10	118.4
C5-C6-C7	120.9
C6-C7-C8	120.1
C7-C8-C9	119.5
C8-C9-C10	120.1
C9-C10-C5	120.9
C3-C11-C12	114.0